Reaction thermochemistry, calculated (isolated molecules, 298.15 K, ±0.4 to 1 kcal/mol)

reaction: type | heat of reaction (kcal/mol) | Gibbs energy of reaction (kcal/mol)
CS(=O)(=O)c1ccc2cccc(O)c2c1 + O[N+](=O)[O-] ⇌ CS(=O)(=O)c1ccc2c([N+](=O)[O-])ccc(O)c2c1 + O: nitration of the aromatic ring with nitric acid | -26.4 | -24.8
CS(=O)(=O)c1ccc2cccc(O)c2c1 + ClCl ⇌ CS(=O)(=O)c1cc(Cl)c2cccc(O)c2c1 + Cl: chlorination of the aromatic ring | -28.4 | -27.8
CS(=O)(=O)c1ccc2cccc(O)c2c1 + O[N+](=O)[O-] ⇌ CS(=O)(=O)c1cc([N+](=O)[O-])c2cccc(O)c2c1 + O: nitration of the aromatic ring with nitric acid | -24.9 | -23.5
CS(=O)(=O)c1ccc2cccc(O)c2c1 + ClCl ⇌ CS(=O)(=O)c1cc2c(O)cccc2cc1Cl + Cl: chlorination of the aromatic ring | -25.5 | -24.8
CC(=O)OC1CCN(N)C(=O)C1 + O ⇌ CC(=O)O + NN1CCC(O)CC1=O: hydrolysis of the C(=O)-O bond | 3.8 | 2.0
CC(=O)OC1CCN(N)C(=O)C1 + C ⇌ CC + NN1CCC(OC=O)CC1=O: exchange of groups with methane | 10.3 | 9.9
CC(=O)OC1CCN(N)C(=O)C1 + ClCl ⇌ CC(=O)OC1CCN(N)C(=O)C1Cl + Cl: chlorination of a saturated carbon | -25.8 | -25.2
CC(=O)OC1CCN(N)C(=O)C1 + ClCl ⇌ NN1CCC(OC(=O)CCl)CC1=O + Cl: chlorination of a saturated carbon | -23.0 | -22.1
C#CCCC=C + O ⇌ C#CCCCCO: addition of water to the C=C bond | -8.9 | 3.1
C#CCCC=C + Cl ⇌ C#CCCCCCl: addition of hydrogen chloride to the C=C bond | -15.5 | -4.5
C#CCCC=C + C ⇌ C#CCC + C=CC: exchange of groups with methane | 2.3 | 0.5
C#CCCC=C + [H][H] ⇌ C#CCCCC: hydrogenation of the C=C bond | -30.4 | -21.8
CSC1CCCC(Cl)N1 + OO ⇌ CS(=O)C1CCCC(Cl)N1 + O: oxidation of the sulfur atom with hydrogen peroxide | -51.7 | -50.2
CSC1CCCC(Cl)N1 + ClCl ⇌ ClCSC1CCCC(Cl)N1 + Cl: chlorination of a saturated carbon | -22.4 | -21.8
CSC1CCCC(Cl)N1 + O ⇌ CSC1CCCC(O)N1 + Cl: exchange of chlorine for hydroxyl | 4.2 | 5.3
CSC1CCCC(Cl)N1 + ClCl ⇌ CSC1CCC(Cl)C(Cl)N1 + Cl: chlorination of a saturated carbon | -25.5 | -24.8